Bond lengths and angles (computed, isolated molecules, atoms numbered as in the SMILES, hydrogens last)

C#Cc1c(Cl)cc2c(Cc3ccccc3)cccc2c1C

bond: length (Å)
C1#C2: 1.207
C2-C3: 1.429
C3:C4: 1.424
C4-Cl5: 1.727
C4:C6: 1.364
C6:C7: 1.416
C7:C8: 1.427
C8-C9: 1.505
C9-C10: 1.515
C10:C11: 1.394
C11:C12: 1.390
C12:C13: 1.391
C13:C14: 1.390
C14:C15: 1.391
C8:C16: 1.374
C16:C17: 1.409
C17:C18: 1.370
C18:C19: 1.419
C19:C20: 1.427
C20-C21: 1.501
C20:C3: 1.387
C19:C7: 1.420
C15:C10: 1.394

angle: value (degrees)
C1-C2-C3: 179.6
C2-C3-C4: 119.5
C2-C3-C20: 121.3
C4-C3-C20: 119.3
C3-C4-Cl5: 119.2
C3-C4-C6: 121.8
Cl5-C4-C6: 119.0
C4-C6-C7: 120.1
C6-C7-C8: 121.1
C6-C7-C19: 119.0
C8-C7-C19: 119.9
C7-C8-C9: 120.8
C7-C8-C16: 119.1
C9-C8-C16: 120.2

CN(C)c1cnncc1C(=O)[C@H]1CC[C@@H]2CCC[C@H]21

bond: length (Å)
C1-N2: 1.450
N2-C3: 1.456
N2-C4: 1.382
C4:C5: 1.411
C5:N6: 1.325
N6:N7: 1.334
N7:C8: 1.327
C8:C9: 1.396
C9-C10: 1.499
C10=O11: 1.215
C10-C12: 1.512
C12-C13: 1.559
C13-C14: 1.549
C14-C15: 1.517
C15-C16: 1.519
C16-C17: 1.558
C17-C18: 1.558
C18-C19: 1.521
C9:C4: 1.397
C19-C12: 1.545
C19-C15: 1.518

angle: value (degrees)
C1-N2-C3: 112.2
C1-N2-C4: 118.2
C3-N2-C4: 118.8
N2-C4-C5: 121.8
N2-C4-C9: 123.4
C5-C4-C9: 114.7
C4-C5-N6: 124.9
C5-N6-N7: 120.1
N6-N7-C8: 117.9
N7-C8-C9: 125.4
C8-C9-C10: 116.8
C8-C9-C4: 116.8
C10-C9-C4: 126.3
C9-C10-O11: 120.1

CS[C@H](O)C(=O)OCC(C)(C)C

bond: length (Å)
C1-S2: 1.801
S2-C3: 1.826
C3-O4: 1.390
C3-C5: 1.518
C5=O6: 1.206
C5-O7: 1.327
O7-C8: 1.444
C8-C9: 1.523
C9-C10: 1.526
C9-C11: 1.527
C9-C12: 1.526

angle: value (degrees)
C1-S2-C3: 97.2
S2-C3-O4: 113.5
S2-C3-C5: 106.2
O4-C3-C5: 110.1
C3-C5-O6: 121.6
C3-C5-O7: 111.9
O6-C5-O7: 126.5
C5-O7-C8: 117.4
O7-C8-C9: 111.2
C8-C9-C10: 110.6
C8-C9-C11: 106.7
C8-C9-C12: 110.0
C10-C9-C11: 109.7
C10-C9-C12: 109.9

C[C@H]1CC[C@H]([C@@H](NN)NO)[C@H]1/C=N/O

bond: length (Å)
C1-C2: 1.525
C2-C3: 1.527
C3-C4: 1.533
C4-C5: 1.548
C5-C6: 1.525
C6-N7: 1.452
N7-N8: 1.432
C6-N9: 1.461
N9-O10: 1.439
C5-C11: 1.544
C11-C12: 1.491
C12=N13: 1.272
N13-O14: 1.407
C11-C2: 1.545

angle: value (degrees)
C1-C2-C3: 111.8
C1-C2-C11: 112.6
C3-C2-C11: 101.2
C2-C3-C4: 104.1
C3-C4-C5: 105.6
C4-C5-C6: 111.7
C4-C5-C11: 105.3
C6-C5-C11: 112.3
C5-C6-N7: 108.8
C5-C6-N9: 110.5
N7-C6-N9: 115.0
C6-N7-N8: 109.4
C6-N9-O10: 108.0
C5-C11-C12: 117.9